Computed bond dissociation enthalpy by substituent (gas phase, 298.15 K, ±2 kJ/mol)

substituent  molecule                 product                          bond dissociation enthalpy (kJ/mol)
ethyl        CCCOc1cccc(CO)c1         CCCOc1cc[c]c(CO)c1 + [H]         476
methyl       CCOc1cccc(CO)c1          CCOc1cc[c]c(CO)c1 + [H]          476
benzyl       OCc1cccc(OCCc2ccccc2)c1  OCc1[c]ccc(OCCc2ccccc2)c1 + [H]  477
methoxy      COCOc1cccc(CO)c1         COCOc1cc[c]c(CO)c1 + [H]         475
bromo        OCc1cccc(OCBr)c1         OCc1[c]ccc(OCBr)c1 + [H]         476
aminomethyl  NCCOc1cccc(CO)c1         NCCOc1cc[c]c(CO)c1 + [H]         476
cyano        N#CCOc1cccc(CO)c1        N#CCOc1cc[c]c(CO)c1 + [H]        476
acetoxy      CC(=O)OCOc1cccc(CO)c1    CC(=O)OCOc1cc[c]c(CO)c1 + [H]    478

substituent        molecule                 product                       bond dissociation enthalpy (kJ/mol)
H                  COCC(C)(OC)OC            COC[C](C)OC + C[O]            372
methoxycarbonyl    COCC(CC(=O)OC)(OC)OC     COC[C](CC(=O)OC)OC + C[O]     369
carbamoyl          COCC(CC(N)=O)(OC)OC      COC[C](CC(N)=O)OC + C[O]      371
dimethylphosphino  COCC(CP(C)C)(OC)OC       COC[C](CP(C)C)OC + C[O]       366
methylsulfonyl     COCC(CS(C)(=O)=O)(OC)OC  COC[C](CS(C)(=O)=O)OC + C[O]  358
hydroxy            COCC(CO)(OC)OC           COC[C](CO)OC + C[O]           360
fluoromethyl       COCC(CCF)(OC)OC          COC[C](CCF)OC + C[O]          371

substituent     molecule                 product                          bond dissociation enthalpy (kJ/mol)
cyanomethyl     N#CCC(C=O)CB(O)O         N#CCC([C]=O)CB(O)O + [H]         381
4-methylphenyl  Cc1ccc(C(C=O)CB(O)O)cc1  Cc1ccc(C([C]=O)CB(O)O)cc1 + [H]  378
isopropyl       CC(C)C(C=O)CB(O)O        CC(C)C([C]=O)CB(O)O + [H]        381
carboxy         O=CC(CB(O)O)C(=O)O       O=[C]C(CB(O)O)C(=O)O + [H]       378
methylsulfonyl  CS(=O)(=O)C(C=O)CB(O)O   CS(=O)(=O)C([C]=O)CB(O)O + [H]   385
H               O=CCCB(O)O               O=[C]CCB(O)O + [H]               380